Conformers (computed, isolated molecules, atoms numbered as in the SMILES, hydrogens last, from a machine-learned potential, ±0.1 kcal/mol):

C(=N/[C@@H](NC1CCCC1)c1ccccc1)/[C@H]1CCCCO1

conformer  shape                                                                                                                                                  energy above the lowest (kcal/mol)
1          C1-N2-C3-N4 -48°; N2-C3-N4-C5 -90°; C3-N4-C5-C6 -176°; N2-C3-C10-C11 -18°; N2-C1-C16-C17 108°; C1 on C16 equatorial                                    0.00
2          C1-N2-C3-N4 80°; N2-C3-N4-C5 68°; C3-N4-C5-C6 -154°; N2-C3-C10-C11 -20°; N2-C1-C16-C17 87°; C1 on C16 equatorial                                       0.40
3          C1-N2-C3-N4 -34°; N2-C3-N4-C5 -58°; C3-N4-C5-C6 -71°; N2-C3-C10-C11 -178°; N2-C1-C16-C17 -170°; C1 on C16 equatorial; hydrogen bond N4-H···O21 2.12 Å  1.28
4          C1-N2-C3-N4 88°; N2-C3-N4-C5 178°; C3-N4-C5-C6 -173°; N2-C3-C10-C11 139°; N2-C1-C16-C17 81°                                                            3.30
5          C1-N2-C3-N4 161°; N2-C3-N4-C5 176°; C3-N4-C5-C6 69°; N2-C3-C10-C11 133°; N2-C1-C16-C17 101°                                                            3.45

C(=N\[C@@H](NC1CCCC1)c1ccccc1)/[C@@H]1CCCCO1

conformer  shape                                                                                                                energy above the lowest (kcal/mol)
1          C1-N2-C3-N4 118°; N2-C3-N4-C5 -57°; C3-N4-C5-C6 178°; N2-C3-C10-C11 160°; N2-C1-C16-C17 -89°; C1 on C16 equatorial   0.00
2          C1-N2-C3-N4 121°; N2-C3-N4-C5 -57°; C3-N4-C5-C6 85°; N2-C3-C10-C11 161°; N2-C1-C16-C17 -95°; C1 on C16 equatorial    1.34
3          C1-N2-C3-N4 126°; N2-C3-N4-C5 173°; C3-N4-C5-C6 74°; N2-C3-C10-C11 127°; N2-C1-C16-C17 -16°; C1 on C16 axial         1.77
4          C1-N2-C3-N4 112°; N2-C3-N4-C5 78°; C3-N4-C5-C6 170°; N2-C3-C10-C11 163°; N2-C1-C16-C17 -23°; C1 on C16 equatorial    3.12
5          C1-N2-C3-N4 -17°; N2-C3-N4-C5 -174°; C3-N4-C5-C6 153°; N2-C3-C10-C11 -63°; N2-C1-C16-C17 -92°; C1 on C16 equatorial  3.39

C(=N/[C@@]1(NCc2cc[nH]n2)CS1)/[C@H]1CCCSC1

conformer  shape                                                                                                            energy above the lowest (kcal/mol)
1          C1-N2-C3-N4 69°; N2-C3-N4-C5 60°; C3-N4-C5-C6 55°; N4-C5-C6-C7 -93°; N2-C1-C13-C14 124°; C1 on C13 equatorial    0.00
2          C1-N2-C3-N4 64°; N2-C3-N4-C5 67°; C3-N4-C5-C6 179°; N4-C5-C6-C7 100°; N2-C1-C13-C14 131°; C1 on C13 equatorial   0.92
3          C1-N2-C3-N4 66°; N2-C3-N4-C5 66°; C3-N4-C5-C6 -98°; N4-C5-C6-C7 92°; N2-C1-C13-C14 125°; C1 on C13 equatorial    1.84
4          C1-N2-C3-N4 -74°; N2-C3-N4-C5 -60°; C3-N4-C5-C6 96°; N4-C5-C6-C7 -94°; N2-C1-C13-C14 112°; C1 on C13 equatorial  2.06

C(=N\[C@@]1(NCc2cc[nH]n2)CS1)/[C@@H]1CCCSC1

conformer  shape                                                                                                              energy above the lowest (kcal/mol)
1          C1-N2-C3-N4 119°; N2-C3-N4-C5 -49°; C3-N4-C5-C6 -67°; N4-C5-C6-C7 -60°; N2-C1-C13-C14 125°; C1 on C13 equatorial   0.00
2          C1-N2-C3-N4 119°; N2-C3-N4-C5 -47°; C3-N4-C5-C6 -65°; N4-C5-C6-C7 -58°; N2-C1-C13-C14 -115°; C1 on C13 equatorial  0.32
3          C1-N2-C3-N4 121°; N2-C3-N4-C5 -64°; C3-N4-C5-C6 -178°; N4-C5-C6-C7 51°; N2-C1-C13-C14 -119°; C1 on C13 equatorial  1.06
4          C1-N2-C3-N4 -12°; N2-C3-N4-C5 -81°; C3-N4-C5-C6 100°; N4-C5-C6-C7 58°; N2-C1-C13-C14 3°; C1 on C13 equatorial      1.60
5          C1-N2-C3-N4 118°; N2-C3-N4-C5 161°; C3-N4-C5-C6 -77°; N4-C5-C6-C7 154°; N2-C1-C13-C14 120°; C1 on C13 equatorial   2.10